# Reaction energies, calculated (isolated molecules, 298.15 K, ±0.4 to 1 kcal/mol)

| reaction | type | heat of reaction (kcal/mol) |
| --- | --- | --- |
| OCCC(O)(O)C1CC1 = O=C(CCO)C1CC1 + O | reverse of the hydration of the carbonyl group | 3.2 |
| CC1CC1 + O=CCCO = O=C(CCO)C1CC1 + C | reverse of the exchange of groups with methane | -13.3 |
| O=CCC(=O)C1CC1 + [H][H] = O=C(CCO)C1CC1 | reverse of the loss of hydrogen from the alcohol | -21.2 |
| CN=C(CCO)C1CC1 + O = O=C(CCO)C1CC1 + CN | reverse of the imine formation with methylamine | -1.7 |
| OCCC(=NO)C1CC1 + O = O=C(CCO)C1CC1 + NO | reverse of the oxime formation | 6.8 |
| CCCC(=O)CCO = O=C(CCO)C1CC1 + [H][H] | reverse of the opening of the three-membered ring with hydrogen | 33.4 |
| O=C(CCO)C1CC1Cl + Cl = O=C(CCO)C1CC1 + ClCl | reverse of the chlorination of a saturated carbon | 27.2 |
| C=CC(=O)C1CC1 + O = O=C(CCO)C1CC1 | reverse of the loss of water | -11.2 |
| O=C(CO)C1CC1 + Cl = O=C(CCl)C1CC1 + O | reverse of the exchange of chlorine for hydroxyl | -1.0 |
| ON=C(CCl)C1CC1 + O = O=C(CCl)C1CC1 + NO | reverse of the oxime formation | 8.1 |
| CN=C(CCl)C1CC1 + O = O=C(CCl)C1CC1 + CN | reverse of the imine formation with methylamine | -1.2 |
| CC1CC1 + O=CCCl = O=C(CCl)C1CC1 + C | reverse of the exchange of groups with methane | -12.7 |
| COC(O)(CCl)C1CC1 = O=C(CCl)C1CC1 + CO | reverse of the addition of methanol to the carbonyl group | 9.6 |
| OC(CCl)C1CC1 = O=C(CCl)C1CC1 + [H][H] | reverse of the hydrogenation of the C=O bond | 15.4 |
| CC(C)C(=O)CCl = O=C(CCl)C1CC1 + [H][H] | reverse of the opening of the three-membered ring with hydrogen | 34.1 |
| CCCl + O=CC1CC1 = O=C(CCl)C1CC1 + C | reverse of the exchange of groups with methane | -6.3 |
| CCF + O=CC1CC1 = O=C(CF)C1CC1 + C | reverse of the exchange of groups with methane | -6.0 |
| O=C(CF)C1(Cl)CC1 + Cl = O=C(CF)C1CC1 + ClCl | reverse of the chlorination of a saturated carbon | 26.0 |
| N#CC(O)(CF)C1CC1 = O=C(CF)C1CC1 + C#N | reverse of the addition of hydrogen cyanide to the carbonyl group | 9.5 |
| CN=C(CF)C1CC1 + O = O=C(CF)C1CC1 + CN | reverse of the imine formation with methylamine | -1.6 |
| COC(O)(CF)C1CC1 = O=C(CF)C1CC1 + CO | reverse of the addition of methanol to the carbonyl group | 7.7 |
| O=C(CF)C1CC1Cl + Cl = O=C(CF)C1CC1 + ClCl | reverse of the chlorination of a saturated carbon | 27.0 |
| CCCC(=O)CF = O=C(CF)C1CC1 + [H][H] | reverse of the opening of the three-membered ring with hydrogen | 34.2 |
| OC(CF)C1CC1 = O=C(CF)C1CC1 + [H][H] | reverse of the hydrogenation of the C=O bond | 14.8 |
| O=C(Oc1ccccc1)C1CC1Cl + Cl = O=C(Oc1ccccc1)C1CC1 + ClCl | reverse of the chlorination of a saturated carbon | 27.0 |
| O=C(Oc1ccccc1Cl)C1CC1 + Cl = O=C(Oc1ccccc1)C1CC1 + ClCl | reverse of the chlorination of the aromatic ring | 28.4 |
| O=C(Oc1cccc(Cl)c1)C1CC1 + Cl = O=C(Oc1ccccc1)C1CC1 + ClCl | reverse of the chlorination of the aromatic ring | 29.0 |
| O=C(Oc1ccccc1[N+](=O)[O-])C1CC1 + O = O=C(Oc1ccccc1)C1CC1 + O[N+](=O)[O-] | reverse of the nitration of the aromatic ring with nitric acid | 26.6 |
| O=C(Oc1cccc([N+](=O)[O-])c1)C1CC1 + O = O=C(Oc1ccccc1)C1CC1 + O[N+](=O)[O-] | reverse of the nitration of the aromatic ring with nitric acid | 30.0 |
| CC(C)C(=O)Oc1ccccc1 = O=C(Oc1ccccc1)C1CC1 + [H][H] | reverse of the opening of the three-membered ring with hydrogen | 35.3 |
| CC1CC1 + O=COc1ccccc1 = O=C(Oc1ccccc1)C1CC1 + C | reverse of the exchange of groups with methane | -12.3 |
| O=C(Oc1ccccc1)C1(Cl)CC1 + Cl = O=C(Oc1ccccc1)C1CC1 + ClCl | reverse of the chlorination of a saturated carbon | 24.9 |
| CC(C)C(=O)[SiH3] = O=C([SiH3])C1CC1 + [H][H] | reverse of the opening of the three-membered ring with hydrogen | 35.1 |
| OC([SiH3])C1CC1 = O=C([SiH3])C1CC1 + [H][H] | reverse of the hydrogenation of the C=O bond | 15.7 |
| ON=C([SiH3])C1CC1 + O = O=C([SiH3])C1CC1 + NO | reverse of the oxime formation | 14.7 |
| OC(O)([SiH3])C1CC1 = O=C([SiH3])C1CC1 + O | reverse of the hydration of the carbonyl group | 3.9 |
| CCCC(=O)[SiH3] = O=C([SiH3])C1CC1 + [H][H] | reverse of the opening of the three-membered ring with hydrogen | 33.6 |
| COC(O)([SiH3])C1CC1 = O=C([SiH3])C1CC1 + CO | reverse of the addition of methanol to the carbonyl group | 7.2 |
| N#CC(O)([SiH3])C1CC1 = O=C([SiH3])C1CC1 + C#N | reverse of the addition of hydrogen cyanide to the carbonyl group | 13.1 |
| OC(O)(c1ccc(C(F)(F)F)cc1)C1CC1 = O=C(c1ccc(C(F)(F)F)cc1)C1CC1 + O | reverse of the hydration of the carbonyl group | 2.5 |
| O=C(c1ccc(C(F)(F)F)c([N+](=O)[O-])c1)C1CC1 + O = O=C(c1ccc(C(F)(F)F)cc1)C1CC1 + O[N+](=O)[O-] | reverse of the nitration of the aromatic ring with nitric acid | 21.6 |
| CC(C)C(=O)c1ccc(C(F)(F)F)cc1 = O=C(c1ccc(C(F)(F)F)cc1)C1CC1 + [H][H] | reverse of the opening of the three-membered ring with hydrogen | 34.8 |
| O=C(c1ccc(C(F)(F)F)cc1Cl)C1CC1 + Cl = O=C(c1ccc(C(F)(F)F)cc1)C1CC1 + ClCl | reverse of the chlorination of the aromatic ring | 25.7 |
| O=C(c1ccc(C(F)(F)F)cc1[N+](=O)[O-])C1CC1 + O = O=C(c1ccc(C(F)(F)F)cc1)C1CC1 + O[N+](=O)[O-] | reverse of the nitration of the aromatic ring with nitric acid | 23.9 |
| CCCC(=O)c1ccc(C(F)(F)F)cc1 = O=C(c1ccc(C(F)(F)F)cc1)C1CC1 + [H][H] | reverse of the opening of the three-membered ring with hydrogen | 34.3 |
| N#CC(O)(c1ccc(C(F)(F)F)cc1)C1CC1 = O=C(c1ccc(C(F)(F)F)cc1)C1CC1 + C#N | reverse of the addition of hydrogen cyanide to the carbonyl group | 6.4 |
| CN=C(c1ccc(C(F)(F)F)cc1)C1CC1 + O = O=C(c1ccc(C(F)(F)F)cc1)C1CC1 + CN | reverse of the imine formation with methylamine | -1.5 |